Computed conformers of CC(=S)OCCc1ccccc1 (isolated molecules, atoms numbered as in the SMILES, hydrogens last, ±0.004 eV):

| conformer | shape | relative energy (eV) |
| --- | --- | --- |
| 1 | C1-C2-O4-C5 179°; C2-O4-C5-C6 -86°; O4-C5-C6-C7 177°; C5-C6-C7-C8 -84° | 0.000 |
| 2 | C1-C2-O4-C5 179°; C2-O4-C5-C6 -176°; O4-C5-C6-C7 66°; C5-C6-C7-C8 -88° | 0.007 |
| 3 | C1-C2-O4-C5 179°; C2-O4-C5-C6 178°; O4-C5-C6-C7 -180°; C5-C6-C7-C8 -89° | 0.012 |
| 4 | C1-C2-O4-C5 178°; C2-O4-C5-C6 -81°; O4-C5-C6-C7 -53°; C5-C6-C7-C8 94° | 0.017 |
| 5 | C1-C2-O4-C5 -176°; C2-O4-C5-C6 81°; O4-C5-C6-C7 50°; C5-C6-C7-C8 -98° | 0.018 |